## Conformers (calculated, gas phase, atoms numbered as in the SMILES, hydrogens last, ±0.4 kJ/mol)

### CC(C)(C)CC(=N)OCOc1ccccc1

conformer: shape | energy above the lowest (kJ/mol)
1: C1-C2-C5-C6 -65°; C2-C5-C6-N7 88°; C5-C6-O8-C9 -174°; C6-O8-C9-O10 -70°; O8-C9-O10-C11 -72° | 0.00
2: C1-C2-C5-C6 57°; C2-C5-C6-N7 90°; C5-C6-O8-C9 -174°; C6-O8-C9-O10 -70°; O8-C9-O10-C11 -71° | 0.05
3: C1-C2-C5-C6 172°; C2-C5-C6-N7 85°; C5-C6-O8-C9 -175°; C6-O8-C9-O10 -71°; O8-C9-O10-C11 -73° | 0.10
4: C1-C2-C5-C6 68°; C2-C5-C6-N7 -87°; C5-C6-O8-C9 -169°; C6-O8-C9-O10 -72°; O8-C9-O10-C11 -74° | 3.12

### CC(C)(C)CC(=N)OCc1ccc(N)cc1

1: C1-C2-C5-C6 61°; C2-C5-C6-N7 -91°; C5-C6-O8-C9 -171°; C6-O8-C9-C10 83°; O8-C9-C10-C11 81° | 0.00
2: C1-C2-C5-C6 66°; C2-C5-C6-N7 -87°; C5-C6-O8-C9 -175°; C6-O8-C9-C10 176°; O8-C9-C10-C11 -63° | 3.81
3: C1-C2-C5-C6 -180°; C2-C5-C6-N7 -92°; C5-C6-O8-C9 -177°; C6-O8-C9-C10 175°; O8-C9-C10-C11 -85° | 3.85
4: C1-C2-C5-C6 179°; C2-C5-C6-N7 91°; C5-C6-O8-C9 178°; C6-O8-C9-C10 -177°; O8-C9-C10-C11 -83° | 3.89
5: C1-C2-C5-C6 64°; C2-C5-C6-N7 -88°; C5-C6-O8-C9 180°; C6-O8-C9-C10 -86°; O8-C9-C10-C11 -79° | 4.46

### CC(C)(C)CC(=N)OCc1ccc([N+](=O)[O-])cc1

1: C1-C2-C5-C6 -176°; C2-C5-C6-N7 -84°; C5-C6-O8-C9 -173°; C6-O8-C9-C10 83°; O8-C9-C10-C11 -103° | 0.00
2: C1-C2-C5-C6 55°; C2-C5-C6-N7 87°; C5-C6-O8-C9 177°; C6-O8-C9-C10 -178°; O8-C9-C10-C11 -172° | 3.38
3: C1-C2-C5-C6 64°; C2-C5-C6-N7 -87°; C5-C6-O8-C9 180°; C6-O8-C9-C10 -77°; O8-C9-C10-C11 141° | 4.08
4: C1-C2-C5-C6 179°; C2-C5-C6-N7 90°; C5-C6-O8-C9 178°; C6-O8-C9-C10 -178°; O8-C9-C10-C11 -90° | 5.06
5: C1-C2-C5-C6 45°; C2-C5-C6-N7 -113°; C5-C6-O8-C9 -179°; C6-O8-C9-C10 173°; O8-C9-C10-C11 -65° | 6.85